Enthalpies of isomers, computed (isolated molecules, 298.15 K)

**C10H16O (±0.2 kcal/mol)**

| isomer | relative enthalpy (kcal/mol) |
| --- | --- |
| C1C[C@H]2CO[C@H]3CCC[C@@]23C1 | 11.7 |
| C1C[C@H]2CO[C@H]3CCC[C@]23C1 | 12.9 |
| C1C[C@H]2CO[C@@H]3CCC[C@]23C1 | 0.0 |
| C1C[C@H]2CO[C@@H]3CCC[C@@]23C1 | 50.8 |

**C11H22N2O2 (±0.2 kcal/mol)**

| isomer | relative enthalpy (kcal/mol) |
| --- | --- |
| CCO[C@H]1CCCC[C@@H](NC(C)=O)CN1 | 1.5 |
| CCO[C@H]1CCCC[C@H](NC(C)=O)CN1 | 0.0 |

**C16H21NO2S2 (±0.9 kcal/mol)**

| isomer | relative enthalpy (kcal/mol) |
| --- | --- |
| O=CSc1nc(C/C=C/[C@H]2CC[C@H]3SCCCC[C@@H]23)co1 | 37.0 |
| Cc1scc(C(=O)N[C@H]2CCC[C@@H]3CCS[C@H]3C2)c1C=O | 0.0 |

**C10H14O2 (±0.2 kcal/mol)**

| isomer | relative enthalpy (kcal/mol) |
| --- | --- |
| C=C[C@H]1C=CCC[C@H]1C(=O)OC | 0.4 |
| C=C[C@H]1C=CCC[C@@H]1C(=O)OC | 0.0 |